Conformers, calculated (gas phase, atoms numbered as in the SMILES, hydrogens last, ±0.1 kcal/mol)

C=C[C@@H]1CNCC[C@@H]1CO:

| conformer | shape | energy above the lowest (kcal/mol) |
| --- | --- | --- |
| 1 | C1-C2-C3-C4 -126°; C7-C8-C9-O10 -51°; C8-C9-O10-H25 -65°; C2 on C3 axial; C9 on C8 equatorial | 0.00 |
| 2 | C1-C2-C3-C4 -129°; C7-C8-C9-O10 175°; C8-C9-O10-H25 173°; C2 on C3 axial; C9 on C8 equatorial | 0.30 |
| 3 | C1-C2-C3-C4 -123°; C7-C8-C9-O10 63°; C8-C9-O10-H25 65°; C2 on C3 axial; C9 on C8 equatorial | 0.91 |
| 4 | C1-C2-C3-C4 16°; C7-C8-C9-O10 180°; C8-C9-O10-H25 -179°; C2 on C3 axial; C9 on C8 equatorial | 1.66 |
| 5 | C1-C2-C3-C4 14°; C7-C8-C9-O10 64°; C8-C9-O10-H25 63°; C2 on C3 axial; C9 on C8 equatorial | 2.52 |

C=C[C@@H]1CNCC[C@H]1CO:

| conformer | shape | energy above the lowest (kcal/mol) |
| --- | --- | --- |
| 1 | C1-C2-C3-C4 -114°; C7-C8-C9-O10 67°; C8-C9-O10-H25 77°; C2 on C3 equatorial; C9 on C8 equatorial | 0.00 |
| 2 | C1-C2-C3-C4 12°; C7-C8-C9-O10 71°; C8-C9-O10-H25 -64°; C2 on C3 equatorial; C9 on C8 equatorial | 1.43 |
| 3 | C1-C2-C3-C4 101°; C7-C8-C9-O10 -62°; C8-C9-O10-H25 -179°; C2 on C3 equatorial; C9 on C8 equatorial | 1.48 |
| 4 | C1-C2-C3-C4 102°; C7-C8-C9-O10 -63°; C8-C9-O10-H25 68°; C2 on C3 equatorial; C9 on C8 equatorial | 2.21 |
| 5 | C1-C2-C3-C4 4°; C7-C8-C9-O10 -161°; C8-C9-O10-H25 175°; C2 on C3 equatorial; C9 on C8 equatorial | 2.87 |